Distorted molecules, computed positions (Å) and forces (kJ/mol/Å, ±0.9). Atoms in the order of the SMILES, hydrogens last

# FC(F)(F)OCO/C=C/c1ccc(Cl)cc1

Energy above the relaxed shape: 140.8 kJ/mol

24
positions, forces
F -3.149 0.734 -2.525 66.5 15.1 74.5
C -3.661 1.128 -1.372 -3.6 370.1 46.6
F -4.571 0.315 -1.026 -107.6 -126.3 58.7
F -4.279 2.381 -1.636 80.5 -176.8 8.5
O -2.831 1.345 -0.251 -172.9 -232.4 -240.4
C -1.935 2.353 -0.347 173.2 295.2 159.2
O -0.847 2.207 -1.183 143.2 -132.1 -62.5
C 0.123 1.251 -0.809 -148.7 160.4 -185.6
C -0.033 0.389 0.145 224.4 -218.4 161.9
C 1.050 -0.592 0.525 135.1 62.1 -548.4
C 2.085 -1.045 -0.503 -248.8 158.4 234.4
C 3.041 -1.920 -0.070 10.9 98.2 -319.0
C 2.990 -2.416 1.175 361.9 -284.8 128.7
Cl 4.331 -3.619 1.619 -127.5 107.2 -36.2
C 2.126 -2.060 2.106 -145.3 -25.1 205.2
C 1.142 -1.158 1.711 -169.7 -27.1 391.5
H -2.349 3.336 -0.662 -20.0 -88.3 23.0
H -1.543 2.436 0.694 -40.0 13.3 -53.9
H 0.938 1.193 -1.505 15.6 46.9 -15.1
H -0.838 0.379 0.800 -139.9 9.6 84.0
H 2.039 -0.619 -1.499 22.3 -28.1 12.8
H 3.801 -2.188 -0.788 16.6 -33.0 20.6
H 2.111 -2.509 3.117 10.3 40.5 -81.0
H 0.373 -0.920 2.486 63.5 -4.5 -67.3

Bond to hydrogen, length, relaxed length, force on H away from its neighbour:
C6–H17 1.112 1.086 -77.1
C6–H18 1.115 1.087 -63.4
C8–H19 1.073 1.080 19.1
C9–H20 1.038 1.082 161.4
C11–H21 1.084 1.081 -23.7
C12–H22 1.079 1.080 6.2
C15–H23 1.106 1.080 -90.6
C16–H24 1.117 1.081 -91.3

# O=C[C@H](/C=C\Cl)c1ccc([N+](=O)[O-])cc1

Energy above the relaxed shape: 49.3 kJ/mol

23
positions, forces
O 1.940 1.597 2.620 85.4 278.3 123.8
C 1.647 0.529 2.247 -122.3 -280.6 -121.6
C 1.670 0.114 0.787 -2.5 -0.2 -102.3
C 2.349 1.175 -0.082 -44.4 -84.4 16.6
C 2.931 0.911 -1.251 6.2 -3.9 12.8
Cl 3.027 -0.674 -1.950 -3.9 14.8 14.7
C 0.211 -0.154 0.294 135.0 38.2 98.3
C -0.120 -1.415 -0.235 82.8 220.5 84.1
C -1.375 -1.602 -0.667 -305.9 -242.4 -122.8
C -2.381 -0.617 -0.533 298.8 131.5 89.1
N -3.686 -0.852 -0.996 -202.0 95.7 6.5
O -3.965 -1.937 -1.474 -4.4 -17.1 -15.2
O -4.496 0.090 -0.851 54.9 -100.3 -31.0
C -2.048 0.665 0.018 118.3 -239.2 -49.0
C -0.722 0.877 0.454 -107.7 -82.0 -84.7
H 1.241 -0.257 2.920 17.3 11.7 4.2
H 2.243 -0.829 0.707 -30.3 30.3 4.4
H 2.314 2.197 0.261 9.0 9.1 4.6
H 3.420 1.659 -1.851 -2.9 7.3 -6.5
H 0.624 -2.158 -0.302 61.3 -71.4 -13.6
H -1.649 -2.638 -1.091 21.3 187.9 60.3
H -2.800 1.388 0.064 -82.7 97.1 18.0
H -0.459 1.844 0.854 18.6 -0.9 9.7

Bond to hydrogen, length, relaxed length, force on H away from its neighbour:
C2–H16 1.112 1.103 -12.0
C3–H17 1.106 1.093 -41.8
C4–H18 1.079 1.081 9.8
C5–H19 1.076 1.077 7.4
C8–H20 1.054 1.081 94.5
C9–H21 1.152 1.078 -196.2
C14–H22 1.044 1.078 127.6
C15–H23 1.079 1.082 7.3